Proton affinities of O=CC(S)c1ccoc1, calculated (gas phase, 298.15 K, machine-learned potential, ±0.5 kcal/mol)

| ion formed | atom | proton affinity (kcal/mol) |
| --- | --- | --- |
| O=CC([SH2+])c1ccoc1 | S | 190.8 |